Bonds broken and formed, computed (isolated molecules, 298.15 K, bond dissociation enthalpies in kJ/mol, machine-learned potential, ±2 kJ/mol):

CCCCCC(N)=O + hydrogen sulfide (S) → CCCCCS + formamide (NC=O): ΔH 41.2 kJ/mol
  broken: C-C in CCCCCC(N)=O 365.9, S-H in hydrogen sulfide (S) 380.5
  formed: C-S in CCCCCS 312.6, C-H in formamide (NC=O) 392.6

NCC1CCCCS1 + water (O) → OCC1CCCCS1 + ammonia (N): ΔH 10.6 kJ/mol
  broken: C-N in NCC1CCCCS1 358.8, O-H in water (O) 496.4
  formed: C-O in OCC1CCCCS1 396.0, N-H in ammonia (N) 448.6